# Conformers, computed (isolated molecules, atoms numbered as in the SMILES, hydrogens last, from a machine-learned potential, ±0.004 eV)

## CN(CCCl)C(=O)C[S@](C)=O

conformer	shape	ΔE (eV)
1	C1-N2-C3-C4 -67°; N2-C3-C4-Cl5 -62°; C1-N2-C6-O7 -5°; N2-C6-C8-S9 80°; C6-C8-S9-C10 46°	0.000
2	C1-N2-C3-C4 -92°; N2-C3-C4-Cl5 175°; C1-N2-C6-O7 172°; N2-C6-C8-S9 88°; C6-C8-S9-C10 61°	0.014
3	C1-N2-C3-C4 -96°; N2-C3-C4-Cl5 68°; C1-N2-C6-O7 173°; N2-C6-C8-S9 88°; C6-C8-S9-C10 59°	0.045
4	C1-N2-C3-C4 -98°; N2-C3-C4-Cl5 63°; C1-N2-C6-O7 176°; N2-C6-C8-S9 -82°; C6-C8-S9-C10 -71°	0.051
5	C1-N2-C3-C4 -102°; N2-C3-C4-Cl5 62°; C1-N2-C6-O7 178°; N2-C6-C8-S9 -91°; C6-C8-S9-C10 -173°	0.059

## COc1cc(SCc2cc(S(N)(=O)=O)ncn2)cc2c1OCO2

conformer	shape	ΔE (eV)
1	C1-O2-C3-C4 -18°; C4-C5-S6-C7 -111°; C5-S6-C7-C8 33°; S6-C7-C8-C9 52°; C9-C10-S11-N12 -126°	0.000
2	C1-O2-C3-C4 169°; C4-C5-S6-C7 -104°; C5-S6-C7-C8 51°; S6-C7-C8-C9 -92°; C9-C10-S11-N12 -125°	0.082
3	C1-O2-C3-C4 168°; C4-C5-S6-C7 -105°; C5-S6-C7-C8 53°; S6-C7-C8-C9 -90°; C9-C10-S11-N12 -124°	0.083
4	C1-O2-C3-C4 -8°; C4-C5-S6-C7 -98°; C5-S6-C7-C8 66°; S6-C7-C8-C9 -85°; C9-C10-S11-N12 9°	0.100
5	C1-O2-C3-C4 1°; C4-C5-S6-C7 -80°; C5-S6-C7-C8 -53°; S6-C7-C8-C9 -69°; C9-C10-S11-N12 121°	0.214

## CO[C@](O)(COc1ccccc1)SC

conformer	shape	ΔE (eV)
1	C1-O2-C3-O4 -51°; O2-C3-O4-H18 -78°; O2-C3-C5-O6 70°; C3-C5-O6-C7 178°; C5-O6-C7-C8 -179°	0.000
2	C1-O2-C3-O4 -53°; O2-C3-O4-H18 -164°; O2-C3-C5-O6 173°; C3-C5-O6-C7 179°; C5-O6-C7-C8 3°	0.014
3	C1-O2-C3-O4 -54°; O2-C3-O4-H18 88°; O2-C3-C5-O6 -61°; C3-C5-O6-C7 179°; C5-O6-C7-C8 2°	0.058
4	C1-O2-C3-O4 -53°; O2-C3-O4-H18 -79°; O2-C3-C5-O6 69°; C3-C5-O6-C7 -95°; C5-O6-C7-C8 -48°	0.059
5	C1-O2-C3-O4 -57°; O2-C3-O4-H18 -74°; O2-C3-C5-O6 70°; C3-C5-O6-C7 -103°; C5-O6-C7-C8 -163°	0.080